Reaction energies (computed, gas phase, 298.15 K, machine-learned potential, ±3 kJ/mol)

reaction: type | heat of reaction (kJ/mol)
acetylene (C#C) + Cc1ccncc1C(=O)O -> C#Cc1ccncc1C(=O)O + methane (C): reverse of the exchange of groups with methane | -16
C#Cc1ccncc1C(=O)NC + water (O) -> C#Cc1ccncc1C(=O)O + methylamine (CN): reverse of the condensation of the acid with methylamine | 37
C#Cc1ccncc1C + formic acid (O=CO) -> C#Cc1ccncc1C(=O)O + methane (C): reverse of the exchange of groups with methane | -17
C#Cc1cc([N+](=O)[O-])ncc1C(=O)O + water (O) -> C#Cc1ccncc1C(=O)O + nitric acid (O[N+](=O)[O-]): reverse of the nitration of the aromatic ring with nitric acid | 111
C=Cc1ccncc1C(=O)O -> C#Cc1ccncc1C(=O)O + hydrogen ([H][H]): reverse of the hydrogenation of the C#C bond to C=C | 179
C#Cc1ccnc([N+](=O)[O-])c1C(=O)O + water (O) -> C#Cc1ccncc1C(=O)O + nitric acid (O[N+](=O)[O-]): reverse of the nitration of the aromatic ring with nitric acid | 97
C#Cc1ccncc1C(=O)OC + water (O) -> C#Cc1ccncc1C(=O)O + methanol (CO): reverse of the esterification with methanol | 21
C#Cc1cc(Cl)ncc1C(=O)O + hydrogen chloride (Cl) -> C#Cc1ccncc1C(=O)O + chlorine (ClCl): reverse of the chlorination of the aromatic ring | 126